Reaction thermochemistry, computed (isolated molecules, 298.15 K, ±1.8 to 5 kJ/mol)

reaction: type; reaction enthalpy (kJ/mol)
- CC(C)(C)c1cccc(NCC=O)c1 + C (methane) = CC=O (acetaldehyde) + CNc1cccc(C(C)(C)C)c1: exchange of groups with methane; 17
- CN(C)c1oc(N)cc1C(C)(C)C + ClCl (chlorine) = CN(C)c1oc(N)c(Cl)c1C(C)(C)C + Cl (hydrogen chloride): chlorination of the aromatic ring; -111
- COC(CBr)=NCC=O + ClCl (chlorine) = COC(CBr)=NC(Cl)C=O + Cl (hydrogen chloride): chlorination of a saturated carbon; -120
- CN(C)c1ncc(O)cn1 + ClCl (chlorine) = CN(CCl)c1ncc(O)cn1 + Cl (hydrogen chloride): chlorination of a saturated carbon; -137
- CC(=O)OCCCCCCN + C (methane) = CCCCCCN + COC(C)=O (methyl acetate): exchange of groups with methane; 23
- CC#CC1CCC1C(F)(F)F + C (methane) = C#CC (propyne) + CC1CCC1C(F)(F)F: exchange of groups with methane; 21
- CN(C)C(C)(C)CC1CC1 + C (methane) = CC1CC1 (methylcyclopropane) + CN(C)C(C)(C)C: exchange of groups with methane; 11
- NC(=O)C(O)(O)C[N+](=O)[O-] = NC(=O)C(O)=C[N+](=O)[O-] + O (water): loss of water; 42
- O=C(O)CC(=O)c1cccc(-c2ccccc2)c1 + O[N+](=O)[O-] (nitric acid) = O=C(O)CC(=O)c1cccc(-c2cccc([N+](=O)[O-])c2)c1 + O (water): nitration of the aromatic ring with nitric acid; -125
- COCCC(C)O = C=CCCOC + O (water): loss of water; 61
- C=NCC=O + C (methane) = C=NCC + C=O (formaldehyde): exchange of groups with methane; 36